## Electron affinities of radicals (computed, isolated molecules, 298.15 K, machine-learned potential, ±2 kJ/mol)

{"radical": "[C]#CC1CC(C#N)CS1", "anion": "[C-]#CC1CC(C#N)CS1", "electron_affinity_kj_per_mol": 338}
{"radical": "C#CC1C[C](C#N)CS1", "anion": "C#CC1C[C-](C#N)CS1", "electron_affinity_kj_per_mol": 189}